# Calculated isomers (gas phase, 298.15 K)

## C11H12ClNOS (±3 kJ/mol)

isomer	ΔH relative to the lowest isomer listed (kJ/mol)
O=C(C[C@H]1CSCN1)c1ccccc1Cl	0.0
C[S@](=O)CC[C@@H](Cl)c1ccc(C#N)cc1	39.4

## C15H16N2O (±1.2 kJ/mol)

isomer	ΔH relative to the lowest isomer listed (kJ/mol)
C=C[C@H](N/C=C/c1ccc(N)cc1)c1ccco1	0.0
C=C[C@H](N/C=C\c1ccc(N)cc1)c1ccco1	2.5

## C9H11NO3S2 (±3 kJ/mol)

isomer	ΔH relative to the lowest isomer listed (kJ/mol)
CS(=O)(=O)CC(=O)Nc1cccc(S)c1	0.0
CS(=O)(=O)[C@H](S)NC(=O)c1ccccc1	13.6
CC(=O)CNS(=O)(=O)c1cccc(S)c1	53.6
CC(=O)c1cccc(S(=O)(=O)NCS)c1	55.6
CSCNS(=O)(=O)c1cccc(C=O)c1	86.8

## C6H13ClSi (±1.5 kJ/mol)

isomer	ΔH relative to the lowest isomer listed (kJ/mol)
C[Si](C)(C)/C=C/CCl	0.0
C[Si](C)(C)[C@H]1C[C@@H]1Cl	24.3
[SiH3][C@@H]1CC[C@@H](Cl)CC1	35.0
[SiH3][C@H]1CC[C@H](CCl)C1	63.5

## C3H3ClO (±1 kJ/mol)

isomer	ΔH relative to the lowest isomer listed (kJ/mol)
O=C/C=C/Cl	0.0
O=C=CCCl	5.8
CC(Cl)=C=O	28.8
O=C1C[C@H]1Cl	101.6
OC=C=CCl	105.9
C#C[C@H](O)Cl	110.0
OCC#CCl	145.4
O[C@H]1C=C1Cl	176.5

## C7H10O2S (±0.8 kJ/mol)

isomer	ΔH relative to the lowest isomer listed (kJ/mol)
C=CC/C=C/C(=O)OCS	0.0
C=CC/C=C\C(=O)OCS	7.4

## C4H9NS (±0.7 kJ/mol)

isomer	ΔH relative to the lowest isomer listed (kJ/mol)
NCC/C=C\S	0.0
NCC/C=C/S	4.1

## C10H14O2S (±2 kJ/mol)

isomer	ΔH relative to the lowest isomer listed (kJ/mol)
C=C(C)[C@H](O)[C@H](O)Cc1cccs1	0.0
C=CCC[C@H](O)[C@@H](O)c1cccs1	17.2
C=CCC[C@](O)(OC)c1cccs1	34.3
C=C(C)/C=C/C=C/C=C/S(C)(=O)=O	123.1